## Bonds broken and formed, calculated (isolated molecules, 298.15 K, bond dissociation enthalpies in kcal/mol, machine-learned potential, ±0.6 kcal/mol)

O=C(CC1CC1)Nc1cccc([N+](=O)[O-])c1 + OO (hydrogen peroxide) → O=[N+]([O-])c1cccc(O)c1 + O=C(CC1CC1)NO; broken C-N in O=C(CC1CC1)Nc1cccc([N+](=O)[O-])c1 112.1, O-O in OO (hydrogen peroxide) 50.1; formed C-O in O=[N+]([O-])c1cccc(O)c1 112.1, N-O in O=C(CC1CC1)NO 70.4; ΔH 162.2 - 182.5 = -20.3 kcal/mol

C#CCOC(=O)NCC(F)(F)F + CCl (chloromethane) → C#CC (propyne) + O=C(NCC(F)(F)F)OCCl; broken C-C in C#CCOC(=O)NCC(F)(F)F 121.2, C-Cl in CCl (chloromethane) 83.6; formed C-C in C#CC (propyne) 126.2, C-Cl in O=C(NCC(F)(F)F)OCCl 82.8; ΔH 204.8 - 209.0 = -4.2 kcal/mol

CC(C)CC=CC(=O)CC(N)=O + O (water) → CC(C)CC=CC(=O)O + CC(N)=O (acetamide); broken C-C in CC(C)CC=CC(=O)CC(N)=O 81.1, O-H in O (water) 118.6; formed C-O in CC(C)CC=CC(=O)O 108.5, C-H in CC(N)=O (acetamide) 98.5; ΔH 199.7 - 207.0 = -7.3 kcal/mol

N#CCNC(=O)NCC=O + OO (hydrogen peroxide) → N#CCNC(=O)NCO + O=CO (formic acid); broken C-C in N#CCNC(=O)NCC=O 78.5, O-O in OO (hydrogen peroxide) 50.1; formed C-O in N#CCNC(=O)NCO 94.3, C-O in O=CO (formic acid) 109.2; ΔH 128.6 - 203.5 = -74.9 kcal/mol